Conformers, computed (isolated molecules, atoms numbered as in the SMILES, hydrogens last, ±0.1 kcal/mol):

COC(=O)[C@@H]1C[C@H](S)C(=O)O1

conformer	shape	relative energy (kcal/mol)
1	C1-O2-C3-O4 3°; O2-C3-C5-C6 126°; C6-C7-S8-H19 -160°	0.00
2	C1-O2-C3-O4 -1°; O2-C3-C5-C6 86°; C6-C7-S8-H19 -151°	1.09
3	C1-O2-C3-O4 -1°; O2-C3-C5-C6 -84°; C6-C7-S8-H19 -150°	1.33
4	C1-O2-C3-O4 0°; O2-C3-C5-C6 108°; C6-C7-S8-H19 -73°	1.53
5	C1-O2-C3-O4 1°; O2-C3-C5-C6 147°; C6-C7-S8-H19 -154°	1.72

COCC(=O)Nc1cccc([N+](=O)[O-])c1

conformer	shape	relative energy (kcal/mol)
1	C1-O2-C3-C4 -180°; O2-C3-C4-O5 -179°; C3-C4-N6-C7 -180°; C4-N6-C7-C8 -1°; C10-C11-N12-O13 0°; hydrogen bond N6-H···O2 2.02 Å	0.00
2	C1-O2-C3-C4 84°; O2-C3-C4-O5 -164°; C3-C4-N6-C7 178°; C4-N6-C7-C8 3°; C10-C11-N12-O13 179°; hydrogen bond N6-H···O2 2.12 Å	0.77
3	C1-O2-C3-C4 179°; O2-C3-C4-O5 179°; C3-C4-N6-C7 -180°; C4-N6-C7-C8 -179°; C10-C11-N12-O13 -178°; hydrogen bond N6-H···O2 2.02 Å	0.81
4	C1-O2-C3-C4 -83°; O2-C3-C4-O5 164°; C3-C4-N6-C7 -178°; C4-N6-C7-C8 176°; C10-C11-N12-O13 179°; hydrogen bond N6-H···O2 2.12 Å	1.57
5	C1-O2-C3-C4 75°; O2-C3-C4-O5 -4°; C3-C4-N6-C7 180°; C4-N6-C7-C8 -1°; C10-C11-N12-O13 0°	5.24

C[Si](C)(C)[C@@H]1CC[C@H](C#N)C1

conformer	shape	relative energy (kcal/mol)
1	C1-Si2-C5-C6 -58°	0.00
2	C1-Si2-C5-C6 59°	0.09
3	C1-Si2-C5-C6 57°	0.28
4	C1-Si2-C5-C6 179°	0.33

NCO/N=C/c1ncn[nH]1

conformer	shape	relative energy (kcal/mol)
1	H11-N1-C2-O3 -58°; N1-C2-O3-N4 -71°; C2-O3-N4-C5 178°; N4-C5-C6-N7 179°	0.00
2	H11-N1-C2-O3 -61°; N1-C2-O3-N4 -180°; C2-O3-N4-C5 -180°; N4-C5-C6-N7 -180°	1.07
3	H11-N1-C2-O3 -124°; N1-C2-O3-N4 72°; C2-O3-N4-C5 -171°; N4-C5-C6-N7 180°	3.50
4	H11-N1-C2-O3 -64°; N1-C2-O3-N4 68°; C2-O3-N4-C5 -179°; N4-C5-C6-N7 -5°	4.22

CC(C)(C)CNc1cccc(CN)c1

conformer	shape	relative energy (kcal/mol)
1	C1-C2-C5-N6 -62°; C2-C5-N6-C7 177°; C5-N6-C7-C8 -166°; C10-C11-C12-N13 89°; C11-C12-N13-H32 58°	0.00
2	C1-C2-C5-N6 180°; C2-C5-N6-C7 174°; C5-N6-C7-C8 18°; C10-C11-C12-N13 148°; C11-C12-N13-H32 178°	0.04
3	C1-C2-C5-N6 -63°; C2-C5-N6-C7 178°; C5-N6-C7-C8 16°; C10-C11-C12-N13 -88°; C11-C12-N13-H32 -57°	0.06
4	C1-C2-C5-N6 58°; C2-C5-N6-C7 87°; C5-N6-C7-C8 -164°; C10-C11-C12-N13 90°; C11-C12-N13-H32 -57°	0.35
5	C1-C2-C5-N6 59°; C2-C5-N6-C7 87°; C5-N6-C7-C8 19°; C10-C11-C12-N13 89°; C11-C12-N13-H32 -58°	0.47

NCc1n[nH]nc1NN

conformer	shape	relative energy (kcal/mol)
1	H10-N1-C2-C3 172°; N1-C2-C3-N4 131°; N6-C7-N8-N9 -17°; C7-N8-N9-H16 85°	0.00
2	H10-N1-C2-C3 -180°; N1-C2-C3-N4 104°; N6-C7-N8-N9 -149°; C7-N8-N9-H16 18°; hydrogen bond N9-H···N1 2.27 Å	2.28
3	H10-N1-C2-C3 178°; N1-C2-C3-N4 114°; N6-C7-N8-N9 -110°; C7-N8-N9-H16 43°	2.60
4	H10-N1-C2-C3 -59°; N1-C2-C3-N4 0°; N6-C7-N8-N9 -15°; C7-N8-N9-H16 86°	2.95